**Reaction energies, calculated (gas phase, 298.15 K, machine-learned potential, ±0.7 kcal/mol)**

reaction                                                                                       type                                heat of reaction (kcal/mol)  ΔG (kcal/mol)
CC(C)(C)COC(=O)C(O)CO + chlorine (ClCl) -> CC(C)(CCl)COC(=O)C(O)CO + hydrogen chloride (Cl)    chlorination of a saturated carbon  -28.1                        -27.3
CC(C)(C)COC(=O)C(O)CO + methane (C) -> CC(=O)OCC(C)(C)C + ethylene glycol (OCCO)               exchange of groups with methane     7.2                          3.2
CC(C)(C)COC(=O)C(O)CO + water (O) -> CC(C)(C)CO + O=C(O)C(O)CO                                 hydrolysis of the C(=O)-O bond      6.2                          4.1
CC(C)(C)COC(=O)C(O)CO -> C=C(O)C(=O)OCC(C)(C)C + water (O)                                     loss of water                       4.9                          -6.6
CC(C)(C)COC(=O)C(O)CO + methane (C) -> CC(C)(C)COC=O + CC(O)CO                                 exchange of groups with methane     9.9                          6.8
CC(C)(C)COC(=O)C(O)CO -> CC(C)(C)COC(=O)C(=O)CO + hydrogen ([H][H])                            loss of hydrogen from the alcohol   23.3                         13.6
CC(C)(C)COC(=O)C(O)CO -> CC(C)(C)COC(=O)C=CO + water (O)                                       loss of water                       -0.6                         -11.8
CC(C)(C)COC(=O)C(O)CO + chlorine (ClCl) -> CC(C)(C)C(Cl)OC(=O)C(O)CO + hydrogen chloride (Cl)  chlorination of a saturated carbon  -29.8                        -29.2
CC(=O)OCC(=O)N(C)CCO + methane (C) -> ethyl acetate (CCOC(C)=O) + CN(C=O)CCO                   exchange of groups with methane     5.2                          1.8
CC(=O)OCC(=O)N(C)CCO + water (O) -> acetic acid (CC(=O)O) + CN(CCO)C(=O)CO                     hydrolysis of the C(=O)-O bond      1.8                          -0.6
CC(=O)OCC(=O)N(C)CCO + chlorine (ClCl) -> CC(=O)OC(Cl)C(=O)N(C)CCO + hydrogen chloride (Cl)    chlorination of a saturated carbon  -24.5                        -24.6
CC(=O)OCC(=O)N(C)CCO + methane (C) -> CC(=O)N(C)CCO + methyl acetate (COC(C)=O)                exchange of groups with methane     3.7                          0.0
CC(=O)OCC(=O)N(C)CCO -> C=CN(C)C(=O)COC(C)=O + water (O)                                       loss of water                       7.3                          -4.2
CC(=O)OCC(=O)N(C)CCO -> CC(=O)OCC(=O)N(C)CC=O + hydrogen ([H][H])                              loss of hydrogen from the alcohol   21.9                         11.8
CC(=O)OCC(=O)N(C)CCO + water (O) -> CC(=O)OCC(=O)O + CNCCO                                     hydrolysis of the C(=O)-N bond      7.7                          5.2
CC(=O)OCC(=O)N(C)CCO + chlorine (ClCl) -> CN(CCO)C(=O)COC(=O)CCl + hydrogen chloride (Cl)      chlorination of a saturated carbon  -22.2                        -21.3